# Calculated bond lengths and angles of O=C[C@@H]1CN[C@@H]2CC[C@H](NC(=O)Nc3nnc4nc[nH]c4n3)[C@@H]12 (isolated molecules, atoms numbered as in the SMILES, hydrogens last)

bond: length (Å)
O1=C2: 1.212
C2-C3: 1.495
C3-C4: 1.565
C4-N5: 1.478
N5-C6: 1.453
C6-C7: 1.518
C7-C8: 1.562
C8-C9: 1.559
C9-N10: 1.447
N10-C11: 1.355
C11=O12: 1.216
C11-N13: 1.402
N13-C14: 1.375
C14:N15: 1.353
N15:N16: 1.325
N16:C17: 1.324
C17:N18: 1.384
N18:C19: 1.303
C19:N20: 1.383
N20:C21: 1.355
C21:N22: 1.316
C9-C23: 1.514
C23-C3: 1.533
C23-C6: 1.509
N22:C14: 1.339
C21:C17: 1.405

angle: value (degrees)
O1-C2-C3: 125.2
C2-C3-C4: 111.3
C2-C3-C23: 110.8
C4-C3-C23: 101.6
C3-C4-N5: 106.0
C4-N5-C6: 103.8
N5-C6-C7: 123.4
N5-C6-C23: 100.9
C7-C6-C23: 101.8
C6-C7-C8: 102.3
C7-C8-C9: 106.8
C8-C9-N10: 114.9
C8-C9-C23: 101.1
N10-C9-C23: 110.9